# Bonds broken and formed, computed (gas phase, 298.15 K, bond dissociation enthalpies in kJ/mol, ±2 kJ/mol)

CN1CCC(S)CC1 + methane, C → methanethiol, CS + CN1CCCCC1: ΔH 26.3 kJ/mol
  broken: S-C in CN1CCC(S)CC1 314.6, C-H in methane, C 438.0
  formed: S-C in methanethiol, CS 311.1, C-H in CN1CCCCC1 415.2

CN1CCC(c2ccccc2)CC1 + hydrogen, [H][H] → CN1CCCCC1 + benzene, c1ccccc1: ΔH -23.0 kJ/mol
  broken: C-C in CN1CCC(c2ccccc2)CC1 427.8, H-H in hydrogen, [H][H] 435.4
  formed: C-H in CN1CCCCC1 415.2, C-H in benzene, c1ccccc1 471.0

COC(=O)C1CCN(Br)CC1 + methane, C → ethane, CC + O=C(O)C1CCN(Br)CC1: ΔH -30.0 kJ/mol
  broken: C-O in COC(=O)C1CCN(Br)CC1 366.9, C-H in methane, C 438.0
  formed: C-C in ethane, CC 376.5, O-H in O=C(O)C1CCN(Br)CC1 458.4

COC(=O)C1CCN(C(=O)OC)CC1 + methane, C → COC(=O)C1CCN(C(C)=O)CC1 + methanol, CO: ΔH 48.7 kJ/mol
  broken: C-O in COC(=O)C1CCN(C(=O)OC)CC1 409.1, C-H in methane, C 438.0
  formed: C-C in COC(=O)C1CCN(C(C)=O)CC1 360.3, O-H in methanol, CO 438.1

COC(=O)C1CCN(C(C)C)CC1 + water, O → COC(=O)C1CCN(O)CC1 + propane, CCC: ΔH 148.0 kJ/mol
  broken: N-C in COC(=O)C1CCN(C(C)C)CC1 330.5, O-H in water, O 496.4
  formed: N-O in COC(=O)C1CCN(O)CC1 267.1, C-H in propane, CCC 411.8

COC(=O)C1CCN(C(N)=O)CC1 + hydrogen, [H][H] → methanol, CO + NC(=O)N1CCC(C=O)CC1: ΔH 40.9 kJ/mol
  broken: O-C in COC(=O)C1CCN(C(N)=O)CC1 417.6, H-H in hydrogen, [H][H] 435.4
  formed: O-H in methanol, CO 438.1, C-H in NC(=O)N1CCC(C=O)CC1 374.0

COC(=O)C1CCN(C)CC1 + methane, C → dimethyl ether, COC + CN1CCC(C=O)CC1: ΔH 120.5 kJ/mol
  broken: O-C in COC(=O)C1CCN(C)CC1 405.2, C-H in methane, C 438.0
  formed: O-C in dimethyl ether, COC 349.5, C-H in CN1CCC(C=O)CC1 373.2